Electron affinities of radicals, calculated (isolated molecules, 298.15 K, from a machine-learned potential, ±0.5 kcal/mol)

radical,anion,electron affinity (kcal/mol)
[CH2]S(=O)(=O)C1CCOC1,[CH2-]S(=O)(=O)C1CCOC1,55.0
CS(=O)(=O)[C]1CCOC1,CS(=O)(=O)[C-]1CCOC1,48.2
[CH2]S(=O)(=O)C1COC(Br)C1,[CH2-]S(=O)(=O)C1COC(Br)C1,63.1
CS(=O)(=O)[C]1COC(Br)C1,CS(=O)(=O)[C-]1COC(Br)C1,54.7
[CH2]S(=O)(=O)C1COC(C(=O)N=[N+]=[N-])C1,[CH2-]S(=O)(=O)C1COC(C(=O)N=[N+]=[N-])C1,60.2
CS(=O)(=O)[C]1COC(C(=O)N=[N+]=[N-])C1,CS(=O)(=O)[C-]1COC(C(=O)N=[N+]=[N-])C1,57.5
CS(=O)(=O)C1CO[C](C(=O)N=[N+]=[N-])C1,CS(=O)(=O)C1CO[C-](C(=O)N=[N+]=[N-])C1,49.8
[CH2]S(=O)(=O)C1COC(C(N)=O)C1,[CH2-]S(=O)(=O)C1COC(C(N)=O)C1,63.9
CS(=O)(=O)[C]1COC(C(N)=O)C1,CS(=O)(=O)[C-]1COC(C(N)=O)C1,54.9
CS(=O)(=O)C1CO[C](C(N)=O)C1,CS(=O)(=O)C1CO[C-](C(N)=O)C1,39.4
CS(=O)(=O)C1COC(C([NH])=O)C1,CS(=O)(=O)C1COC(C([NH-])=O)C1,82.4
[CH2]S(=O)(=O)C1COC(C=O)C1,[CH2-]S(=O)(=O)C1COC(C=O)C1,61.8
CS(=O)(=O)[C]1COC(C=O)C1,CS(=O)(=O)[C-]1COC(C=O)C1,56.0
CS(=O)(=O)C1CO[C](C=O)C1,CS(=O)(=O)C1CO[C-](C=O)C1,43.3
CS(=O)(=O)[C]1COC(CN)C1,CS(=O)(=O)[C-]1COC(CN)C1,49.5
[CH2]S(=O)(=O)C1COC(CO)C1,[CH2-]S(=O)(=O)C1COC(CO)C1,58.5
CS(=O)(=O)[C]1COC(CO)C1,CS(=O)(=O)[C-]1COC(CO)C1,50.4
CS(=O)(=O)C1COC(C[O])C1,CS(=O)(=O)C1COC(C[O-])C1,63.5
[CH2]S(=O)(=O)C1COC(Cl)C1,[CH2-]S(=O)(=O)C1COC(Cl)C1,61.0
CS(=O)(=O)[C]1COC(Cl)C1,CS(=O)(=O)[C-]1COC(Cl)C1,55.9